Computed isomers (isolated molecules, 298.15 K):

**C7H11NO2 (±0.009 eV)**

| isomer | relative enthalpy (eV) |
| --- | --- |
| C=CC/C=N\C(=O)COC | 0.035 |
| C=CC/C=N/C(=O)COC | 0.000 |

**C6H9NO3 (±0.009 eV)**

| isomer | relative enthalpy (eV) |
| --- | --- |
| C=C(C)C/C(=N/O)C(=O)O | 0.152 |
| C=C(C)C/C(=N\O)C(=O)O | 0.000 |

**C10H16N2O3 (±0.011 eV)**

| isomer | relative enthalpy (eV) |
| --- | --- |
| C#CON[C@H]1CC[C@]2(NO)OCC[C@@H]2C1 | 0.039 |
| C#CON[C@H]1CC[C@@]2(NO)OCC[C@@H]2C1 | 0.307 |
| C#CON[C@H]1CC[C@@]2(NO)OCC[C@H]2C1 | 0.000 |
| C#CON[C@H]1CC[C@]2(NO)OCC[C@H]2C1 | 0.183 |

**C9H14O4 (±0.01 eV)**

| isomer | relative enthalpy (eV) |
| --- | --- |
| COC(=O)[C@H]1CC[C@H](CC(=O)O)C1 | 0.038 |
| COC(=O)[C@H]1CC[C@@H](CC(=O)O)C1 | 0.000 |

**C13H23NOS (±0.011 eV)**

| isomer | relative enthalpy (eV) |
| --- | --- |
| CC[C@H]1CNC[C@]2(C(C)=O)CC[C@@]2(SC)C1 | 0.331 |
| CC[C@H]1CNC[C@@]2(C(C)=O)CC[C@@]2(SC)C1 | 0.000 |
| CC[C@H]1CNC[C@@]2(C(C)=O)CC[C@]2(SC)C1 | 0.279 |
| CC[C@H]1CNC[C@]2(C(C)=O)CC[C@]2(SC)C1 | 0.021 |

**C10H11NO2 (±0.02 eV)**

| isomer | relative enthalpy (eV) |
| --- | --- |
| CC(=O)O[C@H]1CN1c1ccccc1 | 0.893 |
| CC(=O)O[N@]1C[C@H]1c1ccccc1 | 2.208 |
| Nc1ccc([C@H]2C[C@@H]2C(=O)O)cc1 | 0.000 |
| NC(=O)[C@H]1C[C@@H]1Oc1ccccc1 | 0.596 |
| COC(=O)[C@H]1C[C@@H]1c1ccncc1 | 0.700 |
| C[C@H]1C[C@@H]1c1ccc([N+](=O)[O-])cc1 | 3.322 |